## Bonds broken and formed (calculated, gas phase, 298.15 K, bond dissociation enthalpies in kJ/mol, ±2 kJ/mol)

CC(=O)CN1CCN=N1 + methane, C → acetone, CC(C)=O + CN1CCN=N1; broken C-C in CC(=O)CN1CCN=N1 313.8, C-H in methane, C 438.0; formed C-C in acetone, CC(C)=O 352.2, C-H in CN1CCN=N1 390.1; ΔH 751.8 - 742.3 = 9.5 kJ/mol

C=CCCCCF + hydrogen peroxide, OO → C=CCCCO + OCF; broken C-C in C=CCCCCF 384.9, O-O in hydrogen peroxide, OO 209.5; formed C-O in C=CCCCO 396.1, C-O in OCF 431.5; ΔH 594.4 - 827.6 = -233.2 kJ/mol